**Conformers (calculated, gas phase, atoms numbered as in the SMILES, hydrogens last, ±0.1 kcal/mol)**

c1cc(CO[C@H]2CCC[C@H]3CCO[C@@H]32)c2conc2n1

conformer: shape | relative energy (kcal/mol)
1: C2-C3-C4-O5 -146°; C3-C4-O5-C6 66°; C4-O5-C6-C7 75°; O5 on C6 equatorial; C11 on C10 equatorial; O13 on C14 equatorial | 0.00
2: C2-C3-C4-O5 145°; C3-C4-O5-C6 160°; C4-O5-C6-C7 82°; O5 on C6 equatorial; C11 on C10 equatorial; O13 on C14 equatorial | 0.09
3: C2-C3-C4-O5 113°; C3-C4-O5-C6 158°; C4-O5-C6-C7 151°; O5 on C6 equatorial; C11 on C10 equatorial; O13 on C14 equatorial | 0.27
4: C2-C3-C4-O5 151°; C3-C4-O5-C6 -173°; C4-O5-C6-C7 167°; O5 on C6 equatorial; C11 on C10 equatorial; O13 on C14 equatorial | 0.87

c1cc(CO[C@H]2CCC[C@@H]3CCO[C@@H]32)c2conc2n1

1: C2-C3-C4-O5 138°; C3-C4-O5-C6 -73°; C4-O5-C6-C7 147°; O5 on C6 axial; C11 on C10 equatorial; O13 on C14 axial | 0.00
2: C2-C3-C4-O5 147°; C3-C4-O5-C6 -179°; C4-O5-C6-C7 80°; O5 on C6 axial; C11 on C10 equatorial; O13 on C14 axial | 0.61
3: C2-C3-C4-O5 -1°; C3-C4-O5-C6 173°; C4-O5-C6-C7 72°; O5 on C6 axial; C11 on C10 equatorial; O13 on C14 axial | 0.88
4: C2-C3-C4-O5 -4°; C3-C4-O5-C6 172°; C4-O5-C6-C7 149°; O5 on C6 axial; C11 on C10 equatorial; O13 on C14 axial | 1.13
5: C2-C3-C4-O5 -142°; C3-C4-O5-C6 65°; C4-O5-C6-C7 76° | 1.80

c1cc(COC2CCNCC2)sn1

1: C2-C3-C4-O5 140°; C3-C4-O5-C6 -68°; C4-O5-C6-C7 164°; O5 on C6 equatorial | 0.00
2: C2-C3-C4-O5 -36°; C3-C4-O5-C6 -73°; C4-O5-C6-C7 157°; O5 on C6 axial | 0.88
3: C2-C3-C4-O5 11°; C3-C4-O5-C6 172°; C4-O5-C6-C7 71°; O5 on C6 equatorial | 1.16
4: C2-C3-C4-O5 -13°; C3-C4-O5-C6 170°; C4-O5-C6-C7 72°; O5 on C6 axial | 1.27
5: C2-C3-C4-O5 43°; C3-C4-O5-C6 99°; C4-O5-C6-C7 168°; O5 on C6 axial | 1.60

c1cc(CO[C@H]2CCSC2)ccn1

1: C2-C3-C4-O5 -35°; C3-C4-O5-C6 -72°; C4-O5-C6-C7 165° | 0.00
2: C2-C3-C4-O5 23°; C3-C4-O5-C6 97°; C4-O5-C6-C7 176° | 0.08
3: C2-C3-C4-O5 -38°; C3-C4-O5-C6 169°; C4-O5-C6-C7 165° | 0.24
4: C2-C3-C4-O5 137°; C3-C4-O5-C6 -69°; C4-O5-C6-C7 169° | 0.67
5: C2-C3-C4-O5 144°; C3-C4-O5-C6 -100°; C4-O5-C6-C7 69° | 0.83